Electron affinities of radicals, calculated (gas phase, 298.15 K, ±0.6 kcal/mol)

| radical | anion | electron affinity (kcal/mol) |
| --- | --- | --- |
| [CH2]C(=O)c1cnccc1-c1ccccc1 | [CH2-]C(=O)c1cnccc1-c1ccccc1 | 53.6 |